Bonds broken and formed, computed (gas phase, 298.15 K, bond dissociation enthalpies in kJ/mol, machine-learned potential, ±2 kJ/mol):

C=CCNC(=O)NCCC + F (hydrogen fluoride) -> C=CCNC(=O)NCF + CC (ethane); broken C-C in C=CCNC(=O)NCCC 349.7, F-H in F (hydrogen fluoride) 570.3; formed C-F in C=CCNC(=O)NCF 465.7, C-H in CC (ethane) 422.8; ΔH 920.0 - 888.5 = 31.5 kJ/mol